Distorted molecules, computed positions (Å) and forces (eV/Å, ±0.009). Atoms in the order of the SMILES, hydrogens last

## CO[C@H](Cl)CCC(C)(C)C

Energy above the relaxed shape: 2.484 eV

27
positions, forces
C -0.926 3.567 -1.785 1.909 -2.802 0.383
O -1.000 2.066 -1.353 -2.979 4.478 0.346
C -0.069 1.307 -1.840 3.234 0.752 -0.555
Cl -0.179 1.065 -3.661 -0.265 -0.333 0.002
C -0.057 0.065 -1.065 -2.666 -4.921 -3.819
C 0.243 0.152 0.345 2.723 -1.004 1.208
C 0.249 -1.185 1.213 0.426 -1.365 -6.367
C 0.527 -0.824 2.548 4.827 -1.636 2.765
C -1.037 -1.950 1.060 -3.621 3.293 2.165
C 1.325 -2.214 0.527 1.249 3.414 5.740
H 0.144 3.859 -1.482 -1.758 -0.028 -0.521
H -1.052 3.546 -2.882 0.019 0.320 0.639
H -1.710 4.082 -1.243 0.128 -0.117 -0.029
H 0.918 1.820 -1.785 -0.212 -0.342 -0.042
H 0.614 -0.677 -1.631 -0.752 1.023 0.921
H -1.177 -0.413 -1.263 2.555 1.094 0.583
H -0.425 0.809 0.786 -1.298 1.414 1.099
H 1.275 0.626 0.385 -0.921 -0.526 0.496
H -0.176 -0.189 2.985 -1.036 1.017 0.797
H 0.672 -1.782 3.133 -0.563 1.037 -0.093
H 1.613 -0.393 2.589 -1.969 -0.203 0.111
H -1.113 -2.793 1.740 0.122 -0.143 -0.073
H -1.405 -2.186 0.084 0.414 -0.334 -0.684
H -1.936 -1.138 1.447 2.017 -2.202 -0.770
H 1.409 -3.081 1.171 -0.066 -0.309 -0.156
H 1.117 -2.412 -0.418 -1.215 -1.081 -4.041
H 2.296 -1.673 0.568 -0.302 -0.497 -0.108

## CCCC(=O)O/N=C/CC(=O)O

Energy above the relaxed shape: 0.593 eV

23
positions, forces
C 2.361 -2.772 -1.953 -0.010 0.053 -0.016
C 1.908 -3.089 -0.535 -0.161 0.006 -0.112
C 1.579 -1.837 0.263 1.439 -0.175 0.830
C 0.415 -1.103 -0.159 -6.699 -2.963 -5.447
O -0.502 -1.613 -0.948 4.136 1.982 3.405
O 0.288 0.113 0.305 0.946 1.505 1.247
N -0.893 0.809 -0.039 -0.289 -0.201 -0.260
C -0.873 1.951 0.520 0.200 -0.051 0.088
C -2.025 2.863 0.274 -0.029 -0.015 -0.045
C -2.624 3.360 1.563 -0.040 0.018 0.019
O -2.190 3.147 2.663 0.019 -0.005 0.000
O -3.725 4.099 1.333 0.055 -0.036 -0.037
H 1.576 -2.257 -2.504 -0.012 -0.012 0.031
H 2.611 -3.680 -2.497 0.007 -0.025 0.011
H 3.247 -2.135 -1.943 0.010 -0.008 -0.001
H 2.694 -3.633 -0.009 -0.008 0.066 0.029
H 1.031 -3.734 -0.560 -0.008 0.038 -0.009
H 1.406 -2.071 1.315 0.153 -0.069 0.093
H 2.402 -1.122 0.238 0.320 -0.090 0.151
H -0.054 2.265 1.159 -0.013 0.001 0.001
H -1.707 3.739 -0.296 0.011 -0.019 0.003
H -2.788 2.358 -0.313 -0.012 -0.009 -0.011
H -4.048 4.385 2.196 -0.014 0.012 0.031